Enthalpies of isomers, computed (isolated molecules, 298.15 K)

**C12H20N4O2S (±1.2 kJ/mol)**

isomer	ΔH relative to the lowest isomer listed (kJ/mol)
CN(C)[C@@H]1CCC[C@@H](NS(=O)(=O)c2ccnnc2)C1	0
CN(C)[C@@H]1CCC[C@H](NS(=O)(=O)c2ccnnc2)C1	6

**C4H9NO4Si (±1.9 kJ/mol)**

isomer	ΔH relative to the lowest isomer listed (kJ/mol)
NC(=O)COC(=O)OC[SiH3]	0
O=C(C[C@@H](O)[SiH3])C[N+](=O)[O-]	353

**C12H19N2O5PS (±1.3 kJ/mol)**

isomer	ΔH relative to the lowest isomer listed (kJ/mol)
CP(C)[C@@H]1CC[C@@H]1C(=O)NC[C@]1(C(=O)O)C[C@H]([N+](=O)[O-])S1	0
CP(C)[C@@H]1CC[C@@H]1C(=O)NC[C@@]1(C(=O)O)C[C@@H]([N+](=O)[O-])S1	0
CP(C)[C@@H]1CC[C@@H]1C(=O)NC[C@]1(C(=O)O)C[C@@H]([N+](=O)[O-])S1	6
CP(C)[C@@H]1CC[C@@H]1C(=O)NC[C@@]1(C(=O)O)C[C@H]([N+](=O)[O-])S1	7

**C12H12F3N3O3S2 (±1.4 kJ/mol)**

isomer	ΔH relative to the lowest isomer listed (kJ/mol)
O=C(O)N(C(=O)c1cscn1)[C@@]12CCS[C@@H]1C[C@@H](C(F)(F)F)N2	0
O=C(O)N(C(=O)c1cscn1)[C@@]12CCS[C@@H]1C[C@H](C(F)(F)F)N2	6
O=C(O)N(C(=O)c1cscn1)[C@@]12CCS[C@H]1C[C@H](C(F)(F)F)N2	52
O=C(O)N(C(=O)c1cscn1)[C@@]12CCS[C@H]1C[C@@H](C(F)(F)F)N2	59

**C10H14F4O2 (±1.1 kJ/mol)**

isomer	ΔH relative to the lowest isomer listed (kJ/mol)
O=C(OCC(F)F)[C@@H]1CCC[C@H](C(F)F)C1	0
O=C(OCC(F)F)[C@@H]1CCC[C@@H](C(F)F)C1	1

**C16H29N (±3 kJ/mol)**

isomer	ΔH relative to the lowest isomer listed (kJ/mol)
CN[C@@H]1CCC[C@H]2CCC[C@@H]3CCCCC[C@]231	0
C1CC[C@@H]2CCCCC[C@]23CCCN[C@H]3CC1	20
CC[C@@H]1C[C@@H](C[C@@H]2CCC[C@@H]3C[C@@H]3C2)CCN1	60

**C16H23FN4O2 (±1.4 kJ/mol)**

isomer	ΔH relative to the lowest isomer listed (kJ/mol)
O[C@@]1(CNC2CCCC2)CC[C@@H](F)[C@@H](/N=C/c2cnccn2)O1	0
O[C@@]1(CNC2CCCC2)CC[C@H](F)[C@@H](/N=C/c2cnccn2)O1	2
O[C@@]1(CNC2CCCC2)CC[C@@H](F)[C@H](/N=C\c2cnccn2)O1	15
O[C@@]1(CNC2CCCC2)CC[C@@H](F)[C@@H](/N=C\c2cnccn2)O1	27

**C4H8OS (±0.7 kJ/mol)**

isomer	ΔH relative to the lowest isomer listed (kJ/mol)
O[C@@H]1CC[C@@H]1S	0
O[C@@H]1CC[C@H]1S	1